**Computed conformers (gas phase, atoms numbered as in the SMILES, hydrogens last, ±0.1 kcal/mol)**

CO[C@@H]1CC[C@@H]2CCC[C@@]2(COc2ccc(SC)nc2)[C@H]1CN

conformer: shape, relative energy (kcal/mol)
- 1: C1-O2-C3-C4 -161°; C9-C10-C11-O12 71°; C10-C11-O12-C13 175°; C11-O12-C13-C14 -178°; C15-C16-S17-C18 180°; O2 on C3 axial; C7 on C6 equatorial; C9 on C10 equatorial; C11 on C10 axial; C22 on C21 axial, 0.00
- 2: C1-O2-C3-C4 -164°; C9-C10-C11-O12 71°; C10-C11-O12-C13 176°; C11-O12-C13-C14 -177°; C15-C16-S17-C18 179°; O2 on C3 axial; C7 on C6 equatorial; C9 on C10 equatorial; C11 on C10 axial; C22 on C21 axial, 0.26
- 3: C1-O2-C3-C4 -73°; C9-C10-C11-O12 62°; C10-C11-O12-C13 175°; C11-O12-C13-C14 1°; C15-C16-S17-C18 178°; O2 on C3 axial; C7 on C6 equatorial; C9 on C10 equatorial; C11 on C10 axial; C22 on C21 axial, 2.43
- 4: C1-O2-C3-C4 -75°; C9-C10-C11-O12 64°; C10-C11-O12-C13 173°; C11-O12-C13-C14 6°; C15-C16-S17-C18 -178°; O2 on C3 axial; C7 on C6 equatorial; C9 on C10 equatorial; C11 on C10 axial; C22 on C21 axial, 2.60
- 5: C1-O2-C3-C4 -81°; C9-C10-C11-O12 64°; C10-C11-O12-C13 -179°; C11-O12-C13-C14 -2°; C15-C16-S17-C18 180°, 4.73

O=C(O)[C@@H](CF)c1ccc(Cl)cc1

- 1: O1-C2-O3-H14 -1°; O1-C2-C4-C5 -40°; C2-C4-C5-F6 -65°; C2-C4-C7-C8 129°, 0.00
- 2: O1-C2-O3-H14 0°; O1-C2-C4-C5 137°; C2-C4-C5-F6 -58°; C2-C4-C7-C8 118°, 1.25
- 3: O1-C2-O3-H14 1°; O1-C2-C4-C5 -120°; C2-C4-C5-F6 57°; C2-C4-C7-C8 125°, 1.81
- 4: O1-C2-O3-H14 0°; O1-C2-C4-C5 22°; C2-C4-C5-F6 68°; C2-C4-C7-C8 126°, 2.26
- 5: O1-C2-O3-H14 -174°; O1-C2-C4-C5 7°; C2-C4-C5-F6 -174°; C2-C4-C7-C8 134°, 4.45

CC(C)[C@@H]1C[C@@H]2CNC[C@H](OC(=O)c3cnncn3)[C@@H]2O1

- 1: C1-C2-C4-C5 -60°; C9-C10-O11-C12 89°; C10-O11-C12-O13 0°; O11-C12-C14-C15 -174°; C5 on C6 axial; O11 on C10 axial; O21 on C20 equatorial, 0.00
- 2: C1-C2-C4-C5 63°; C9-C10-O11-C12 92°; C10-O11-C12-O13 6°; O11-C12-C14-C15 -163°; C5 on C6 axial; O11 on C10 axial; O21 on C20 equatorial, 1.73
- 3: C1-C2-C4-C5 -59°; C9-C10-O11-C12 90°; C10-O11-C12-O13 -2°; O11-C12-C14-C15 14°; C5 on C6 axial; O11 on C10 axial; O21 on C20 equatorial, 2.51
- 4: C1-C2-C4-C5 62°; C9-C10-O11-C12 102°; C10-O11-C12-O13 -1°; O11-C12-C14-C15 -173°, 3.18
- 5: C1-C2-C4-C5 59°; C9-C10-O11-C12 89°; C10-O11-C12-O13 2°; O11-C12-C14-C15 19°; C5 on C6 axial; O11 on C10 axial; O21 on C20 equatorial, 4.38